Distorted molecules, calculated positions (Å) and forces (eV/Å, ±0.009). Atoms in the order of the SMILES, hydrogens last

# CO/C(COC(C)=O)=N\CCC(=O)O

Energy above the relaxed shape: 0.417 eV

atom  x (Å)   y (Å)   z (Å)   Fx (eV/Å)  Fy (eV/Å)  Fz (eV/Å)
C1    3.005   1.313   1.311   1.500      2.053      -0.555
O2    1.799   1.560   0.626   -0.354     -0.209     -0.291
C3    1.137   0.511   0.105   -2.900     1.189      -0.825
C4    1.831   -0.796  0.061   0.529      -0.671     -1.290
O5    0.987   -1.806  -0.452  -0.237     -0.061     0.013
C6    0.055   -2.268  0.437   -0.284     -0.596     -1.180
C7    -0.913  -3.203  -0.268  -0.386     0.449      0.960
O8    0.042   -1.965  1.589   0.055      0.280      0.677
N9    -0.080  0.652   -0.369  3.207      -0.610     0.942
C10   -0.731  1.937   -0.313  -0.121     0.646      -0.015
C11   -2.239  1.697   -0.198  0.883      0.392      1.527
C12   -2.849  0.896   -1.245  -3.332     -0.655     -2.779
O13   -3.990  1.128   -1.708  3.002      -0.573     1.301
O14   -2.144  -0.155  -1.697  -1.413     0.084      -0.553
H15   3.381   2.319   1.616   -0.363     -0.787     -0.258
H16   3.792   0.870   0.697   -0.270     -0.054     -0.193
H17   2.887   0.748   2.181   -0.473     -0.980     1.287
H18   2.704   -0.743  -0.636  -0.682     -0.008     0.536
H19   2.175   -1.097  1.023   0.323      -0.026     0.802
H20   -1.489  -3.758  0.503   0.468      0.345      -0.652
H21   -1.606  -2.603  -0.877  0.226      -0.147     0.192
H22   -0.362  -3.855  -0.922  0.100      -0.316     -0.198
H23   -0.518  2.520   -1.226  0.011      -0.317     0.195
H24   -0.384  2.551   0.529   -0.126     -0.195     -0.143
H25   -2.405  1.148   0.742   -0.032     0.210      -0.133
H26   -2.769  2.626   -0.145  -0.266     0.461      0.107
H27   -1.273  -0.154  -1.290  0.935      0.092      0.527

# CC#C[C@@H](O)/C=C/C(=O)c1ccc([N+](=O)[O-])cc1

Energy above the relaxed shape: 0.551 eV

atom  x (Å)   y (Å)   z (Å)   Fx (eV/Å)  Fy (eV/Å)  Fz (eV/Å)
C1    3.206   5.061   -0.843  -0.283     0.088      0.800
C2    2.250   4.303   -0.009  3.316      2.634      -2.699
C3    1.522   3.697   0.673   -3.015     -2.377     2.330
C4    0.577   2.908   1.471   -0.305     -0.269     0.780
O5    -0.803  3.062   1.059   0.756      3.061      -0.038
C6    0.900   1.438   1.406   -0.681     1.237      -0.293
C7    0.046   0.530   0.980   -1.209     -1.160     -0.433
C8    0.443   -0.922  0.985   -0.702     1.110      -0.627
O9    1.440   -1.305  1.539   0.802      -0.346     0.536
C10   -0.421  -1.889  0.243   1.030      -1.153     1.321
C11   -1.350  -1.524  -0.681  -1.935     1.997      -2.196
C12   -2.129  -2.462  -1.380  0.767      -0.333     1.045
C13   -1.948  -3.814  -1.068  -0.545     1.503      -0.410
N14   -2.789  -4.799  -1.721  0.348      -0.039     -0.460
O15   -3.578  -4.379  -2.561  -0.045     -0.512     0.270
O16   -2.587  -5.967  -1.422  -0.520     -0.022     -0.247
C17   -1.036  -4.215  -0.146  2.104      0.141      2.117
C18   -0.233  -3.250  0.548   -1.427     -0.528     -1.586
H19   3.859   5.711   -0.254  -0.259     -0.155     0.128
H20   2.673   5.691   -1.534  -0.191     0.163      -0.328
H21   3.850   4.401   -1.389  0.199      -0.429     -0.358
H22   0.729   3.204   2.551   -0.422     -0.126     -0.882
H23   -0.917  4.074   0.919   0.158      -2.711     0.340
H24   1.863   1.154   1.709   1.178      -0.364     0.430
H25   -0.970  0.788   0.637   0.794      -0.023     0.315
H26   -1.531  -0.426  -0.954  0.423      -1.769     0.547
H27   -2.875  -2.192  -2.088  -0.273     0.288      -0.379
H28   -0.907  -5.266  0.094   -0.123     0.193      -0.151
H29   0.513   -3.540  1.264   0.057      -0.096     0.124